Tautomeric equilibria, calculated (gas phase, 298.15 K, from a machine-learned potential, ±2 kJ/mol):

tautomer A: tautomer B, ΔH (A to B) (kJ/mol), ΔG (A to B) (kJ/mol)
- O=C(CBr)NCBr: OC(=CBr)NCBr, 85, 87
- O=C(CBr)NCBr: OC(CBr)=NCBr, 61, 63
- CC(=O)OC1CCN(S)CC1: C=C(O)OC1CCN(S)CC1, 111, 115
- COC(=O)c1cccc2cc(CN)[nH]c12: COC(=O)C1C=CC=C2C=C(CN)N=C21, 180, 177
- CCC(OC(C)=O)C(=O)NCOC: C=C(O)OC(CC)=C(O)NCOC, 210, 211
- CCC(OC(C)=O)C(=O)NCOC: CCC(OC(C)=O)C(O)=NCOC, 53, 55
- CCC(OC(C)=O)C(=O)NCOC: CCC(OC(C)=O)=C(O)NCOC, 113, 112
- CCC(OC(C)=O)C(=O)NCOC: C=C(O)OC(CC)C(O)=NCOC, 171, 173